Bond dissociation enthalpies of COC(=O)C1CCC(F)OC1, computed (isolated molecules, 298.15 K, some bonds left out, ±2 kJ/mol)

bond: radicals formed; bond dissociation enthalpy (kJ/mol)
C-F: COC(=O)C1CC[CH]OC1 + [F]; 497
C-H: COC(=O)C1C[CH]C(F)OC1 + [H]; 423
C-O: C[O] + O=[C]C1CCC(F)OC1; 421
C-H: COC(=O)C1[CH]CC(F)OC1 + [H]; 421
C-H: COC(=O)C1CC[C](F)OC1 + [H]; 416
C-H: COC(=O)C1[CH]OC(F)CC1 + [H]; 410
C-C: CO[C]=O + FC1CC[CH]CO1; 391
C-H: COC(=O)[C]1CCC(F)OC1 + [H]; 389
C-O: [CH3] + [O]C(=O)C1CCC(F)OC1; 369